A molecule relaxed and distorted, calculated positions (Å). Atoms in the order of the SMILES, hydrogens last

O=C(/C=C(/O)CCl)CCF:

Relaxed:
atom  x (Å)   y (Å)   z (Å)
O1    -0.020  -1.178  -0.571
C2    0.423   -0.075  -0.269
C3    -0.284  0.866   0.585
C4    -1.495  0.609   1.121
O5    -2.067  1.536   1.895
C6    -2.235  -0.687  0.882
Cl7   -3.814  -0.724  1.724
C8    1.768   0.381   -0.786
C9    2.425   -0.664  -1.653
F10   3.654   -0.177  -2.085
H11   0.174   1.819   0.809
H12   -2.921  1.200   2.203
H13   -2.425  -0.832  -0.175
H14   -1.657  -1.532  1.237
H15   2.410   0.624   0.064
H16   1.636   1.308   -1.347
H17   1.826   -0.889  -2.532
H18   2.604   -1.585  -1.103

23.3 kcal/mol higher:
atom  x (Å)   y (Å)   z (Å)
O1    -0.020  -1.178  -0.571
C2    0.423   -0.075  -0.269
C3    -0.284  0.866   0.585
C4    -1.495  0.609   1.121
O5    -2.067  1.536   1.895
C6    -2.235  -0.687  0.882
Cl7   -3.814  -0.724  1.724
C8    1.768   0.381   -0.786
C9    2.425   -0.664  -1.653
F10   3.654   -0.177  -2.085
H11   0.174   1.819   0.809
H12   -2.921  1.200   2.203
H13   -2.482  -0.876  -0.492
H14   -1.657  -1.532  1.237
H15   2.410   0.624   0.064
H16   1.636   1.308   -1.347
H17   1.826   -0.889  -2.532
H18   2.604   -1.585  -1.103